# Computed dissociation curves (isolated molecules, molecules kept rigid in the shapes that they have in contact, zero with the same shapes far apart, from a machine-learned potential, ±0.4 kJ/mol)

## NCC([SiH3])=C=O and Nc1ccccc1, C···C

distance (Å)  energy (kJ/mol)
2.97          -16.2
3.17          -24.9
3.37          -27.0
3.57          -25.8
3.77          -23.2
4.07          -18.9
4.37          -14.9
4.87          -10.0
5.37          -6.7
6.37          -3.2
7.37          -1.8
9.37          -0.7

## C[C@@H](CO)N=O and Br, N···Br

distance (Å)  energy (kJ/mol)
2.95          -13.0
3.15          -24.7
3.35          -27.6
3.55          -26.0
3.75          -22.6
4.05          -16.8
4.35          -11.7
4.85          -5.9
5.35          -2.7
6.35          -0.4
7.35          0.1
9.35          0.1

## c1cnc[nH]1 and Clc1ccccc1, C···Cl

distance (Å)  energy (kJ/mol)
3.57          -11.6
3.77          -18.9
3.97          -20.6
4.17          -19.6
4.37          -17.5
4.67          -13.9
4.97          -10.6
5.47          -6.6
5.97          -4.1
6.97          -1.6
7.97          -0.6
9.97          -0.1